# Calculated conformers (gas phase, atoms numbered as in the SMILES, hydrogens last, ±0.1 kcal/mol)

## CN(C)[C@H]1CC(=O)N([N+](=O)[O-])C1

conformer,shape,ΔE (kcal/mol)
1,C1-N2-C4-C5 -176°; C6-N8-N9-O10 153°,0.00
2,C1-N2-C4-C5 170°; C6-N8-N9-O10 -164°,1.14
3,C1-N2-C4-C5 -55°; C6-N8-N9-O10 -163°,1.47
4,C1-N2-C4-C5 76°; C6-N8-N9-O10 151°,2.09
5,C1-N2-C4-C5 -64°; C6-N8-N9-O10 151°,2.40

## CN(C)[C@H]1CNC(=O)C1

conformer,shape,ΔE (kcal/mol)
1,C1-N2-C4-C5 -178°,0.00
2,C1-N2-C4-C5 72°,1.37
3,C1-N2-C4-C5 162°,1.94
4,C1-N2-C4-C5 179°,3.38

## CN(C)N1C[C@H](C(=O)O)CC1=O

conformer,shape,ΔE (kcal/mol)
1,C1-N2-N4-C5 -129°; C5-C6-C7-O8 -107°; C6-C7-O9-H22 -178°,0.00
2,C1-N2-N4-C5 -128°; C5-C6-C7-O8 -18°; C6-C7-O9-H22 177°,0.05
3,C1-N2-N4-C5 -115°; C5-C6-C7-O8 -5°; C6-C7-O9-H22 179°,0.12
4,C1-N2-N4-C5 -107°; C5-C6-C7-O8 -110°; C6-C7-O9-H22 -179°,0.45
5,C1-N2-N4-C5 128°; C5-C6-C7-O8 73°; C6-C7-O9-H22 178°,1.55